Conformers (calculated, gas phase, atoms numbered as in the SMILES, hydrogens last, machine-learned potential, ±0.4 kJ/mol)

Cc1cc(C(=O)N[C@H]2C[C@@H]3CS[C@@H]4CCN[C@]34CS2)ccn1

conformer	shape	relative energy (kJ/mol)
1	C3-C4-C5-O6 22°; C4-C5-N7-C8 174°; C5-N7-C8-C9 76°; N7 on C8 axial; C11 on C10 equatorial; N16 on C17 axial; C13 on C17 equatorial	0.00
2	C3-C4-C5-O6 20°; C4-C5-N7-C8 173°; C5-N7-C8-C9 77°; N7 on C8 axial; C11 on C10 equatorial; N16 on C17 axial; C13 on C17 equatorial	1.15
3	C3-C4-C5-O6 -21°; C4-C5-N7-C8 175°; C5-N7-C8-C9 76°; N7 on C8 axial; C11 on C10 equatorial; N16 on C17 axial; C13 on C17 equatorial	1.77
4	C3-C4-C5-O6 163°; C4-C5-N7-C8 173°; C5-N7-C8-C9 77°; N7 on C8 axial; C11 on C10 equatorial; N16 on C17 axial; C13 on C17 equatorial	2.37
5	C3-C4-C5-O6 -21°; C4-C5-N7-C8 174°; C5-N7-C8-C9 76°; N7 on C8 axial; C11 on C10 equatorial; N16 on C17 axial; C13 on C17 equatorial	2.78

Cc1cc(C(=O)N[C@H]2CC[C@H]3CCCC[C@H]3C2)cnn1

conformer	shape	relative energy (kJ/mol)
1	C3-C4-C5-O6 -21°; C4-C5-N7-C8 179°; C5-N7-C8-C9 152°	0.00
2	C3-C4-C5-O6 20°; C4-C5-N7-C8 176°; C5-N7-C8-C9 162°	0.91
3	C3-C4-C5-O6 -152°; C4-C5-N7-C8 -179°; C5-N7-C8-C9 80°	2.73
4	C3-C4-C5-O6 -153°; C4-C5-N7-C8 176°; C5-N7-C8-C9 159°	4.28
5	C3-C4-C5-O6 152°; C4-C5-N7-C8 179°; C5-N7-C8-C9 152°	5.10

Cc1cc(C(=O)N[C@H]2CCN[C@H]2C#Cc2ccoc2)ccc1Cl

conformer	shape	relative energy (kJ/mol)
1	C3-C4-C5-O6 19°; C4-C5-N7-C8 159°; C5-N7-C8-C9 148°	0.00
2	C3-C4-C5-O6 -28°; C4-C5-N7-C8 159°; C5-N7-C8-C9 153°	0.70
3	C3-C4-C5-O6 -164°; C4-C5-N7-C8 -175°; C5-N7-C8-C9 70°	3.86
4	C3-C4-C5-O6 -18°; C4-C5-N7-C8 -176°; C5-N7-C8-C9 77°	4.63
5	C3-C4-C5-O6 11°; C4-C5-N7-C8 -178°; C5-N7-C8-C9 87°	5.38

Cc1cc(C(=O)N[C@H]2CCN[C@@H]2C#Cc2ccoc2)ccc1Cl

conformer	shape	relative energy (kJ/mol)
1	C3-C4-C5-O6 18°; C4-C5-N7-C8 -178°; C5-N7-C8-C9 102°	0.00
2	C3-C4-C5-O6 20°; C4-C5-N7-C8 175°; C5-N7-C8-C9 133°	0.29
3	C3-C4-C5-O6 -158°; C4-C5-N7-C8 173°; C5-N7-C8-C9 164°	0.41
4	C3-C4-C5-O6 -156°; C4-C5-N7-C8 174°; C5-N7-C8-C9 166°	0.67
5	C3-C4-C5-O6 -22°; C4-C5-N7-C8 -178°; C5-N7-C8-C9 -56°	5.54